Calculated bond strengths (isolated molecules, 298.15 K, machine-learned potential, ±0.4 kcal/mol):

**CC#CCC=S**

bond  radicals formed     bond dissociation enthalpy (kcal/mol)
C-C   [CH2]C#CC + [CH]=S  72.3
C-H   CC#C[CH]C=S + [H]   72.9
C-H   [CH2]C#CCC=S + [H]  91.2
C-H   CC#CC[C]=S + [H]    93.2
C-C   [C]#CC + [CH2]C=S   103.3
C-C   [CH3] + [C]#CCC=S   126.2

**CC#CC=CCCl**

bond  radicals formed       bond dissociation enthalpy (kcal/mol)
C-Cl  [CH2]C=CC#CC + [Cl]   65.4
C-H   CC#CC=C[CH]Cl + [H]   80.4
C-H   [CH2]C#CC=CCCl + [H]  87.8
C-C   [CH]=CC#CC + [CH2]Cl  101.7
C-H   CC#C[C]=CCCl + [H]    101.7
C-H   CC#CC=[C]CCl + [H]    110.6
C-C   [CH3] + [C]#CC=CCCl   124.1
C-C   [C]#CC + [CH]=CCCl    138.8